Effects of one substituent (computed, isolated molecules, 298.15 K, machine-learned potential, ±0.03 eV):

**Addition of hydrogen cyanide to the carbonyl group with C#N**

substituent: molecule, product, reaction enthalpy (eV)
amino: NCC(=O)c1cccc(CN)c1, N#CC(O)(CN)c1cccc(CN)c1, -0.492
methoxycarbonyl: COC(=O)CC(=O)c1cccc(CN)c1, COC(=O)CC(O)(C#N)c1cccc(CN)c1, -0.473
aminomethyl: NCCC(=O)c1cccc(CN)c1, N#CC(O)(CCN)c1cccc(CN)c1, -0.471
carbamoyl: NCc1cccc(C(=O)CC(N)=O)c1, N#CC(O)(CC(N)=O)c1cccc(CN)c1, -0.432
bromo: NCc1cccc(C(=O)CBr)c1, N#CC(O)(CBr)c1cccc(CN)c1, -0.423
cyclopropyl: NCc1cccc(C(=O)CC2CC2)c1, N#CC(O)(CC1CC1)c1cccc(CN)c1, -0.419
vinyl: C=CCC(=O)c1cccc(CN)c1, C=CCC(O)(C#N)c1cccc(CN)c1, -0.405
ethynyl: C#CCC(=O)c1cccc(CN)c1, C#CCC(O)(C#N)c1cccc(CN)c1, -0.383
hydroxymethyl: NCc1cccc(C(=O)CCO)c1, N#CC(O)(CCO)c1cccc(CN)c1, -0.361
hydroxy: NCc1cccc(C(=O)CO)c1, N#CC(O)(CO)c1cccc(CN)c1, -0.355
cyano: N#CCC(=O)c1cccc(CN)c1, N#CCC(O)(C#N)c1cccc(CN)c1, -0.349
isopropyl: CC(C)CC(=O)c1cccc(CN)c1, CC(C)CC(O)(C#N)c1cccc(CN)c1, -0.313

**Bond dissociation enthalpy**

substituent: molecule, product, bond dissociation enthalpy (eV)
vinyl: C=Cc1cccc(CCOC(C)=O)c1, C=Cc1cccc([CH]COC(C)=O)c1 + [H], 3.864
carbamoyl: CC(=O)OCCc1cccc(C(N)=O)c1, CC(=O)OC[CH]c1cccc(C(N)=O)c1 + [H], 3.869
H: CC(=O)OCCc1ccccc1, CC(=O)OC[CH]c1ccccc1 + [H], 3.869
chloro: CC(=O)OCCc1cccc(Cl)c1, CC(=O)OC[CH]c1cccc(Cl)c1 + [H], 3.870
mercapto: CC(=O)OCCc1cccc(S)c1, CC(=O)OC[CH]c1cccc(S)c1 + [H], 3.870
hydroxymethyl: CC(=O)OCCc1cccc(CO)c1, CC(=O)OC[CH]c1cccc(CO)c1 + [H], 3.872
cyano: CC(=O)OCCc1cccc(C#N)c1, CC(=O)OC[CH]c1cccc(C#N)c1 + [H], 3.883
trifluoromethyl: CC(=O)OCCc1cccc(C(F)(F)F)c1, CC(=O)OC[CH]c1cccc(C(F)(F)F)c1 + [H], 3.883
aminomethyl: CC(=O)OCCc1cccc(CN)c1, CC(=O)OC[CH]c1cccc(CN)c1 + [H], 3.900
carboxy: CC(=O)OCCc1cccc(C(=O)O)c1, CC(=O)OC[CH]c1cccc(C(=O)O)c1 + [H], 3.923
methylsulfonyl: CC(=O)OCCc1cccc(S(C)(=O)=O)c1, CC(=O)OC[CH]c1cccc(S(C)(=O)=O)c1 + [H], 3.945
acetamido: CC(=O)Nc1cccc(CCOC(C)=O)c1, CC(=O)Nc1cccc([CH]COC(C)=O)c1 + [H], 3.966

substituent: molecule, product, bond dissociation enthalpy (eV)
4-(trifluoromethyl)phenyl: CS(=O)(=O)C(N)Cc1ccc(C(F)(F)F)cc1, CS(=O)(=O)[CH]N + [CH2]c1ccc(C(F)(F)F)cc1, 3.015
methylthio: CSCC(N)S(C)(=O)=O, [CH2]SC + CS(=O)(=O)[CH]N, 3.196
formyl: CS(=O)(=O)C(N)CC=O, CS(=O)(=O)[CH]N + [CH2]C=O, 3.246
H: CC(N)S(C)(=O)=O, [CH3] + CS(=O)(=O)[CH]N, 3.546
trifluoromethyl: CS(=O)(=O)C(N)CC(F)(F)F, CS(=O)(=O)[CH]N + [CH2]C(F)(F)F, 3.560
methoxymethyl: COCCC(N)S(C)(=O)=O, [CH2]COC + CS(=O)(=O)[CH]N, 3.592